Bond lengths and angles, calculated (gas phase, atoms numbered as in the SMILES, hydrogens last):

**C(#C[C@H]1CCCC[C@@H]1CNc1cnnnc1)OCc1ccncn1**

bond	length (Å)
C1#C2	1.207
C2-C3	1.471
C3-C4	1.538
C4-C5	1.521
C5-C6	1.522
C6-C7	1.523
C7-C8	1.529
C8-C9	1.531
C9-N10	1.453
N10-C11	1.361
C11:C12	1.398
C12:N13	1.324
N13:N14	1.331
N14:N15	1.320
N15:C16	1.332
C1-O17	1.305
O17-C18	1.455
C18-C19	1.500
C19:C20	1.387
C20:C21	1.389
C21:N22	1.333
N22:C23	1.336
C23:N24	1.330
C8-C3	1.540
C16:C11	1.394
N24:C19	1.338
C3-H25	1.097
C4-H26	1.090
C4-H27	1.094
C5-H28	1.090
C5-H29	1.094
C6-H30	1.094
C6-H31	1.090
C7-H32	1.093
C7-H33	1.096
C8-H34	1.096
C9-H35	1.092
C9-H36	1.091
N10-H37	1.008
C12-H38	1.084
C16-H39	1.081
C18-H40	1.089
C18-H41	1.086
C20-H42	1.081
C21-H43	1.082
C23-H44	1.082

angle	value (degrees)
C2-C1-O17	179.1
C1-C2-C3	169.4
C2-C3-C4	108.4
C2-C3-C8	113.0
C4-C3-C8	110.7
C3-C4-C5	112.3
C4-C5-C6	110.4
C5-C6-C7	110.4
C6-C7-C8	112.7
C7-C8-C9	107.9
C7-C8-C3	110.7
C9-C8-C3	113.2
C8-C9-N10	116.2
C9-N10-C11	120.9

**CCCCC(=O)OC**

bond	length (Å)
C1-C2	1.521
C2-C3	1.522
C3-C4	1.520
C4-C5	1.506
C5=O6	1.205
C5-O7	1.345
O7-C8	1.431
C1-H9	1.090
C1-H10	1.089
C1-H11	1.091
C2-H12	1.091
C2-H13	1.093
C3-H14	1.092
C3-H15	1.091
C4-H16	1.092
C4-H17	1.091
C8-H18	1.084
C8-H19	1.087
C8-H20	1.087

angle	value (degrees)
C1-C2-C3	112.1
C2-C3-C4	113.1
C3-C4-C5	112.9
C4-C5-O6	125.7
C4-C5-O7	111.2
O6-C5-O7	123.1
C5-O7-C8	114.3

**CC/C(=N/C[C@H]1CO1)OC**

bond	length (Å)
C1-C2	1.518
C2-C3	1.502
C3=N4	1.267
N4-C5	1.451
C5-C6	1.510
C6-C7	1.460
C7-O8	1.435
C3-O9	1.361
O9-C10	1.421
O8-C6	1.427
C1-H11	1.087
C1-H12	1.089
C1-H13	1.087
C2-H14	1.092
C2-H15	1.093
C5-H16	1.091
C5-H17	1.091
C6-H18	1.085
C7-H19	1.082
C7-H20	1.081
C10-H21	1.089
C10-H22	1.090
C10-H23	1.085

angle	value (degrees)
C1-C2-C3	113.3
C2-C3-N4	121.3
C2-C3-O9	117.4
N4-C3-O9	121.2
C3-N4-C5	117.0
N4-C5-C6	111.0
C5-C6-C7	122.5
C5-C6-O8	117.3
C7-C6-O8	59.6
C6-C7-O8	59.1
C7-O8-C6	61.3
C3-O9-C10	118.2